Relaxed molecules, computed positions (Å). Atoms in the order of the SMILES, hydrogens last

N1: at (4.121, -0.203, 0.351)
C2: at (3.230, 0.463, 0.665)
C3: at (2.076, 1.290, 1.020)
C4: at (1.034, 1.316, -0.089)
C5: at (1.430, 1.696, -1.529)
C6: at (0.395, 0.663, -2.023)
C7: at (0.493, -0.027, -0.639)
C8: at (-0.703, -0.655, 0.004)
C9: at (-0.620, -1.933, 0.555)
C10: at (-1.714, -2.528, 1.177)
C11: at (-2.899, -1.820, 1.238)
F12: at (-3.964, -2.382, 1.832)
C13: at (-3.025, -0.550, 0.703)
C14: at (-1.920, 0.024, 0.089)
H15: at (1.640, 0.890, 1.937)
H16: at (2.432, 2.297, 1.239)
H17: at (0.196, 1.933, 0.242)
H18: at (1.309, 2.733, -1.831)
H19: at (2.446, 1.370, -1.753)
H20: at (-0.584, 1.118, -2.167)
H21: at (0.642, 0.063, -2.895)
H22: at (1.314, -0.746, -0.667)
H23: at (0.315, -2.476, 0.499)
H24: at (-1.656, -3.518, 1.603)
H25: at (-3.972, -0.034, 0.770)
H26: at (-2.016, 1.017, -0.332)

Bonds of each atom but hydrogen, with their lengths:
N1: C2 1.156
C2: N1 1.156, C3 1.463
C3: C2 1.463, C4 1.522, H15 1.091, H16 1.090
C4: C3 1.522, C5 1.541, C7 1.549, H17 1.092
C5: C4 1.541, C6 1.543, H18 1.087, H19 1.090
C6: C5 1.543, C7 1.550, H20 1.089, H21 1.087
C7: C4 1.549, C6 1.550, C8 1.496, H22 1.092
C8: C7 1.496, C9 1.394, C14 1.396
C9: C8 1.394, C10 1.392, H23 1.083
C10: C9 1.392, C11 1.382, H24 1.079
C11: C10 1.382, F12 1.343, C13 1.384
F12: C11 1.343
C13: C11 1.384, C14 1.388, H25 1.081
C14: C8 1.396, C13 1.388, H26 1.083

Triple bond: N1#C2
Aromatic bonds: C8:C9, C8:C14, C9:C10, C10:C11, C11:C13, C13:C14

SMILES: N#CC[C@H]1CC[C@@H]1c1ccc(F)cc1


N1: at (-1.788, -5.494, 0.133)
C2: at (-1.277, -4.489, 0.401)
C3: at (-0.650, -3.242, 0.733)
C4: at (0.001, -2.504, -0.258)
C5: at (0.598, -1.296, 0.069)
C6: at (0.562, -0.801, 1.380)
Si7: at (1.306, 0.860, 1.800)
C8: at (0.220, 2.241, 1.128)
C9: at (0.009, 2.069, -0.350)
C10: at (1.001, 2.442, -1.259)
C11: at (0.839, 2.219, -2.622)
C12: at (-0.320, 1.616, -3.099)
C13: at (-1.314, 1.242, -2.203)
C14: at (-1.150, 1.466, -0.840)
C15: at (-0.093, -1.559, 2.357)
C16: at (-0.697, -2.771, 2.046)
H17: at (0.030, -2.879, -1.271)
H18: at (1.092, -0.731, -0.711)
H19: at (1.421, 0.955, 3.271)
H20: at (2.643, 0.971, 1.184)
H21: at (0.702, 3.198, 1.345)
H22: at (-0.735, 2.231, 1.656)
H23: at (1.908, 2.908, -0.895)
H24: at (1.617, 2.520, -3.309)
H25: at (-0.447, 1.444, -4.158)
H26: at (-2.221, 0.775, -2.563)
H27: at (-1.926, 1.164, -0.148)
H28: at (-0.132, -1.204, 3.378)
H29: at (-1.199, -3.351, 2.806)

Bonds of each atom but hydrogen, with their lengths:
N1: C2 1.159
C2: N1 1.159, C3 1.435
C3: C2 1.435, C4 1.397, C16 1.396
C4: C3 1.397, C5 1.387, H17 1.081
C5: C4 1.387, C6 1.402, H18 1.082
C6: C5 1.402, Si7 1.868, C15 1.399
Si7: C6 1.868, C8 1.881, H19 1.479, H20 1.476
C8: Si7 1.881, C9 1.503, H21 1.093, H22 1.091
C9: C8 1.503, C10 1.396, C14 1.395
C10: C9 1.396, C11 1.391, H23 1.083
C11: C10 1.391, C12 1.391, H24 1.081
C12: C11 1.391, C13 1.390, H25 1.080
C13: C12 1.390, C14 1.391, H26 1.082
C14: C9 1.395, C13 1.391, H27 1.083
C15: C6 1.399, C16 1.389, H28 1.082
C16: C3 1.396, C15 1.389, H29 1.080

Triple bond: N1#C2
Aromatic bonds: C3:C4, C3:C16, C4:C5, C5:C6, C6:C15, C9:C10, C9:C14, C10:C11, C11:C12, C12:C13, C13:C14, C15:C16

SMILES: N#Cc1ccc([SiH2]Cc2ccccc2)cc1


C1: at (-2.715, 0.572, 3.930)
C2: at (-1.874, 0.511, 2.889)
C3: at (-0.691, 1.339, 2.761)
C4: at (0.150, 1.291, 1.719)
O5: at (-0.039, 0.427, 0.685)
C6: at (0.959, 0.477, -0.340)
C7: at (0.825, 1.681, -1.213)
C8: at (-0.222, 2.507, -1.224)
Si9: at (0.754, -1.154, -1.308)
C10: at (1.070, -2.556, -0.122)
C11: at (-0.987, -1.210, -1.963)
C12: at (1.998, -1.167, -2.700)
H13: at (-2.545, 1.262, 4.746)
H14: at (-3.586, -0.063, 3.985)
H15: at (-2.068, -0.188, 2.085)
H16: at (-0.467, 2.049, 3.545)
H17: at (1.020, 1.932, 1.643)
H18: at (1.954, 0.478, 0.126)
H19: at (1.651, 1.849, -1.895)
H20: at (-0.255, 3.346, -1.904)
H21: at (-1.056, 2.362, -0.552)
H22: at (0.376, -2.510, 0.717)
H23: at (2.084, -2.519, 0.277)
H24: at (0.941, -3.521, -0.616)
H25: at (-1.171, -2.140, -2.504)
H26: at (-1.176, -0.379, -2.643)
H27: at (-1.704, -1.144, -1.145)
H28: at (1.808, -0.365, -3.413)
H29: at (1.949, -2.112, -3.243)
H30: at (3.018, -1.054, -2.327)

Bonds of each atom but hydrogen, with their lengths:
C1: C2 1.340, H13 1.082, H14 1.079
C2: C1 1.340, C3 1.450, H15 1.083
C3: C2 1.450, C4 1.340, H16 1.081
C4: C3 1.340, O5 1.361, H17 1.083
O5: C4 1.361, C6 1.431
C6: O5 1.431, C7 1.493, Si9 1.908, H18 1.099
C7: C6 1.493, C8 1.334, H19 1.084
C8: C7 1.334, H20 1.080, H21 1.081
Si9: C6 1.908, C10 1.863, C11 1.861, C12 1.867
C10: Si9 1.863, H22 1.090, H23 1.090, H24 1.092
C11: Si9 1.861, H25 1.092, H26 1.090, H27 1.090
C12: Si9 1.867, H28 1.090, H29 1.091, H30 1.092

Double bonds: C1=C2, C3=C4, C7=C8

SMILES: C=C/C=C\O[C@H](C=C)[Si](C)(C)C


C1: at (-0.196, 1.226, -1.763)
C2: at (0.310, 1.411, -0.543)
C3: at (-0.275, 2.379, 0.441)
C4: at (1.512, 0.637, -0.042)
C5: at (2.190, -0.099, -1.112)
N6: at (2.692, -0.751, -1.926)
C7: at (1.145, -0.374, 1.071)
N8: at (0.250, -1.399, 0.606)
C9: at (-1.097, -1.310, 0.805)
C10: at (-1.924, -2.339, 0.080)
O11: at (-1.595, -0.456, 1.517)
H12: at (-1.062, 1.789, -2.084)
H13: at (0.238, 0.528, -2.465)
H14: at (-1.071, 2.956, -0.023)
H15: at (-0.696, 1.852, 1.298)
H16: at (0.488, 3.071, 0.804)
H17: at (2.232, 1.341, 0.382)
H18: at (0.646, 0.149, 1.881)
H19: at (2.058, -0.827, 1.453)
H20: at (0.591, -2.062, -0.068)
H21: at (-1.347, -3.212, -0.215)
H22: at (-2.336, -1.874, -0.815)
H23: at (-2.749, -2.639, 0.718)

Bonds of each atom but hydrogen, with their lengths:
C1: C2 1.334, H12 1.082, H13 1.081
C2: C1 1.334, C3 1.499, C4 1.515
C3: C2 1.499, H14 1.087, H15 1.091, H16 1.092
C4: C2 1.515, C5 1.465, C7 1.548, H17 1.093
C5: C4 1.465, N6 1.157
N6: C5 1.157
C7: C4 1.548, N8 1.438, H18 1.086, H19 1.088
N8: C7 1.438, C9 1.365, H20 1.005
C9: N8 1.365, C10 1.506, O11 1.218
C10: C9 1.506, H21 1.087, H22 1.089, H23 1.085
O11: C9 1.218

Double bonds: C1=C2, C9=O11
Triple bond: C5#N6

SMILES: C=C(C)[C@H](C#N)CNC(C)=O